**Dissociation curves (computed, gas phase, molecules kept rigid in the shapes that they have in contact, zero with the same shapes far apart, ±0.004 eV)**

C=C[C@@H]1CCO1 and hydrogen sulfide, S, O···S

{"distance_angstrom": 3.00, "interaction_energy_ev": -0.078}
{"distance_angstrom": 3.20, "interaction_energy_ev": -0.165}
{"distance_angstrom": 3.40, "interaction_energy_ev": -0.185}
{"distance_angstrom": 3.60, "interaction_energy_ev": -0.174}
{"distance_angstrom": 3.80, "interaction_energy_ev": -0.151}
{"distance_angstrom": 4.10, "interaction_energy_ev": -0.115}
{"distance_angstrom": 4.40, "interaction_energy_ev": -0.085}
{"distance_angstrom": 4.90, "interaction_energy_ev": -0.051}
{"distance_angstrom": 5.40, "interaction_energy_ev": -0.031}
{"distance_angstrom": 6.40, "interaction_energy_ev": -0.014}
{"distance_angstrom": 7.40, "interaction_energy_ev": -0.007}
{"distance_angstrom": 9.40, "interaction_energy_ev": -0.002}

O=C(O)C(Cl)Cl and c1cnc[nH]1, H···N

{"distance_angstrom": 1.25, "interaction_energy_ev": -0.220}
{"distance_angstrom": 1.45, "interaction_energy_ev": -0.688}
{"distance_angstrom": 1.65, "interaction_energy_ev": -0.785}
{"distance_angstrom": 1.85, "interaction_energy_ev": -0.734}
{"distance_angstrom": 2.05, "interaction_energy_ev": -0.633}
{"distance_angstrom": 2.35, "interaction_energy_ev": -0.475}
{"distance_angstrom": 2.65, "interaction_energy_ev": -0.348}
{"distance_angstrom": 3.15, "interaction_energy_ev": -0.208}
{"distance_angstrom": 3.65, "interaction_energy_ev": -0.130}
{"distance_angstrom": 4.65, "interaction_energy_ev": -0.058}
{"distance_angstrom": 5.65, "interaction_energy_ev": -0.030}
{"distance_angstrom": 7.65, "interaction_energy_ev": -0.012}